Geometry, computed (isolated molecules, Å, at the energy minimum)

37
C13H20N4
H -0.3155 -2.1552 1.7216
C 0.6472 0.3024 -0.9681
C 0.5718 -1.7243 1.2535
H -1.1261 -0.8644 -0.6131
C 1.3424 0.5133 0.3873
N -2.5460 0.3762 -2.0021
H 0.5905 -1.9420 -2.8934
C 1.2731 1.6047 3.1364
H 1.4345 -2.1736 1.7514
C -0.2814 -1.4385 -2.4724
H 2.0844 2.4731 -0.1118
C 1.1714 0.1073 2.8761
H 1.3970 0.3293 -1.7646
H 0.5747 -0.3817 3.6501
C 0.5994 -2.0882 -0.2361
H 1.7102 1.7878 4.1192
H -0.4474 0.1652 1.4829
H 2.1748 -0.3299 2.9309
N -4.4618 0.0339 -2.8549
H 0.2704 2.0428 3.1463
H 2.3480 0.0745 0.3475
H 0.1559 -3.0728 -0.3935
H 0.4972 2.4626 0.6356
C 0.5846 -0.2071 1.5029
N -1.2596 -1.2999 -3.2831
H 1.6314 -2.1475 -0.5939
H -4.0007 -1.5387 -4.2318
C -0.1369 -1.0221 -1.0424
C 1.4913 2.0047 0.6774
H -0.0518 1.1175 -1.1624
H 2.1700 3.3494 2.2221
N -3.7829 0.7823 -1.9749
C -2.4274 -0.6399 -2.9109
C 2.1016 2.2747 2.0466
H 3.1223 1.8810 2.0784
H -5.4441 0.1982 -2.9800
C -3.6627 -0.8552 -3.4769

Structure: C(=N/c1c[nH]nn1)/[C@H]1CC[C@H]2CCCC[C@@H]2C1

37
C13H20N4
C 1.5243 -1.7203 -1.6875
H -2.3795 3.1835 -0.5684
C -0.6213 -0.5749 -1.2136
H -0.4486 2.8958 1.7748
N 0.5465 -2.9273 0.8058
H 1.7566 -1.5096 -2.7326
H 3.1225 -4.9099 0.3716
C -1.4008 0.3967 0.9984
C 0.8886 -0.5903 -0.9369
H -0.8475 4.0246 -0.4015
H 1.2740 2.8513 -0.9616
H -2.3566 0.6213 -0.8848
C 0.8389 1.9041 -0.6344
N 0.5846 -3.6054 1.9164
H 1.3833 0.8666 -2.4405
C 1.5742 -3.3314 -0.0026
H -1.9007 -0.5494 1.2136
H -1.0550 -1.5213 -0.8885
H 2.5826 0.7372 -1.1610
C 2.2706 -4.3211 0.6522
N 1.6307 -4.4390 1.8323
H 1.8276 -5.0538 2.6010
H -0.7735 -0.4926 -2.2954
C -0.6685 1.9291 -0.8887
H -0.3975 0.3113 1.4234
N 1.8420 -2.8959 -1.2976
C -1.4505 2.8845 1.3374
C -1.3240 0.5902 -0.5170
C -2.1273 1.5584 1.6673
H -3.1631 1.5872 1.3144
H 1.0434 1.8209 0.4358
H -2.1644 1.4086 2.7474
H -1.9965 3.7138 1.7900
H 1.0431 -0.7430 0.1310
C 1.5087 0.7419 -1.3593
C -1.3636 3.0889 -0.1729
H -0.8031 2.0693 -1.9681

Structure: C(=N/c1c[nH]nn1)/[C@H]1CC[C@@H]2CCCC[C@@H]2C1

36
C11H18N6O
C -1.1080 0.2634 0.0112
H 2.0747 0.0858 2.2313
C 2.5865 -0.7462 -0.3290
C -1.7516 3.3585 0.8130
C 1.3878 0.4541 1.4689
H 3.2127 0.1449 -0.3848
H -2.1379 3.4272 -1.2908
C 2.4158 -3.0024 -0.8893
N -3.1213 1.7617 -0.5926
C 3.0058 -4.2443 -0.9375
C -2.0899 0.8330 -1.0312
C 1.2582 -0.5561 0.3356
H 0.6065 0.9044 -1.1046
H -2.5725 -0.0079 -1.5321
H -1.3763 4.3826 0.7954
H -3.6389 1.4120 0.2024
N 0.0824 0.6388 2.0919
H -1.5036 -0.6788 0.4024
C 0.2289 -0.0249 -0.6653
N 1.0615 -3.1688 -0.9908
H -1.8575 1.2037 1.7987
H 1.7977 1.3917 1.0694
C -2.6627 3.1245 -0.3828
C -0.9271 1.1697 1.2233
H 4.0317 -4.5571 -0.9045
N 1.9637 -5.0917 -1.0444
H -2.3190 3.2228 1.7432
H 0.0895 -0.7479 -1.4691
H 0.8994 -1.5047 0.7347
O -0.6174 2.5128 0.8270
H 0.1639 1.2301 2.9075
H 1.9655 -6.0939 -1.1018
N 0.7940 -4.4392 -1.0881
H -1.5166 1.3601 -1.7965
H -3.5332 3.7776 -0.2803
N 3.1074 -1.7954 -0.8404

Structure: C(=N/c1c[nH]nn1)/[C@H]1CN[C@H]2OCCNC[C@H]2C1

36
C11H18N6O
C 1.6387 1.5699 0.6689
H -0.4171 2.0025 -4.1363
H -0.5563 2.6438 -0.2027
H 0.0143 0.6155 -3.1351
C -0.4888 0.2686 0.9236
O -0.4419 2.4022 -2.1698
C 1.4188 -2.5112 2.2305
H -0.9569 1.0374 1.5467
C 1.8388 -3.6692 2.8455
H 1.1580 -4.3809 4.7312
C -2.1249 1.0366 -3.2750
H -2.7715 -0.2168 -0.2189
H -2.7426 1.4769 -0.6834
C 1.6999 -0.9038 0.5450
H -2.2150 -0.8023 -2.4222
N 1.2894 1.7579 -0.7370
N 1.8769 -2.0918 0.9862
C -0.1521 1.8879 -0.8962
C -0.7901 0.5505 -0.5472
H 2.7252 1.5391 0.7567
N -2.5961 0.1190 -2.2492
H -2.7303 1.9449 -3.2273
H 1.7178 2.6037 -1.0917
H -0.2944 -0.2229 -1.1415
C -0.6635 1.4690 -3.2178
N 1.1408 -3.6981 3.9957
H 1.1733 0.2123 2.2742
N 0.3179 -2.6440 4.1043
N 0.4831 -1.9183 3.0371
C 1.0252 0.2730 1.1965
H 2.1098 -0.7152 -0.4448
H -0.9118 -0.6879 1.2279
H -2.3134 0.5711 -4.2443
H 2.5467 -4.4205 2.5524
C -2.2840 0.5034 -0.8783
H 1.2763 2.3977 1.2962

Structure: C(=N/c1c[nH]nn1)/[C@H]1CN[C@H]2OCCNC[C@@H]2C1

36
C11H18N6O
H -0.0950 0.6356 -4.0687
H 0.1144 -1.0475 -2.6625
N -1.2089 -2.5249 3.5894
N 2.0414 -1.3705 2.8792
H 2.2195 1.4575 0.1353
C -0.5325 -0.0003 -0.8992
H 0.3600 3.0898 -0.1541
H -0.4264 2.8948 -3.5150
C -0.8292 -0.8193 -2.1574
C 0.6921 -2.2730 4.7191
N -0.3393 -2.0119 2.7677
H 3.0509 -0.2965 1.5336
C 1.3039 1.5097 0.7489
C 2.0547 -0.5560 1.8942
C 0.9172 0.0954 1.1691
O -1.2151 2.1597 -1.7467
H -2.6011 0.0059 -2.7486
N 0.1869 2.1129 0.0424
C -1.2315 2.2407 -3.1572
C -1.1386 0.8841 -3.8704
H 1.5277 2.1219 1.6226
H -1.6214 0.9898 -4.8447
H -1.2478 -1.7768 -1.8422
N -0.5937 -2.6723 4.7709
H 1.3693 -2.3243 5.5499
H 0.7154 1.4567 -1.9073
C 0.5514 -0.7035 -0.0848
H 0.2159 -1.6999 0.2018
H -2.1809 2.7214 -3.3882
C -0.1344 1.4402 -1.1962
C 0.8473 -1.8331 3.4248
H -1.1068 -3.0576 5.5429
H 1.4482 -0.8211 -0.7058
H -1.4410 0.0735 -0.2937
H 0.0405 0.1449 1.8138
N -1.7132 -0.2460 -3.1631

Structure: C(=N/c1c[nH]nn1)/[C@H]1CN[C@@H]2OCCNC[C@H]2C1

32
C14H15N3
H -2.0481 -0.1590 0.9512
H -3.7979 0.1365 -1.5995
N 0.2654 -2.9820 -0.1162
C 2.6214 2.3733 -0.4244
H -3.7341 -1.8624 1.6071
H 3.3884 2.0732 1.5677
C 1.3032 -1.0621 -0.1253
C -2.8509 0.1050 -1.0585
H 3.7402 -0.2638 1.3483
H -4.9736 0.7513 0.4764
H -0.0701 2.3108 -1.4666
H 0.0256 -3.9512 -0.0118
C 1.5958 1.2724 -0.5236
C -3.9956 -1.2111 0.7880
H 2.2029 3.3161 -0.0726
H 4.2262 -0.1333 -0.3365
H -4.5641 -1.6755 -0.0039
C 0.2903 1.3673 -1.0784
N -0.6483 -2.1572 -0.6437
C 2.1135 0.0951 -0.0537
H 4.6691 2.1468 0.3618
C -0.5371 0.2729 -1.1355
C -0.0182 -0.9688 -0.6573
C 1.4397 -2.4041 0.2131
H -4.1450 0.5793 2.0898
H 2.2488 -2.9688 0.6399
C -4.2365 0.2332 1.0723
C -2.9610 -0.1907 0.3772
N -1.8047 0.3485 -1.7429
H 3.0634 2.5625 -1.4069
C 3.6593 1.7876 0.5509
C 3.5322 0.2582 0.4135

Structure: C(=N/c1cc2c(c3c[nH]nc13)CCC2)/C1CC1